## Calculated reaction energies (gas phase, 298.15 K, ±0.04 eV)

reaction: heat of reaction (eV)
- C#Cc1cccc(NC(=O)CO)c1 + ClCl (chlorine) → C#Cc1cccc(NC(=O)CO)c1Cl + Cl (hydrogen chloride): -1.255
- C#Cc1cccc(NC(=O)CO)c1 + O[N+](=O)[O-] (nitric acid) → C#Cc1cc(NC(=O)CO)ccc1[N+](=O)[O-] + O (water): -1.125
- C#Cc1cccc(NC(=O)COC)c1 + O[N+](=O)[O-] (nitric acid) → C#Cc1ccc([N+](=O)[O-])c(NC(=O)COC)c1 + O (water): -1.239
- C#Cc1cccc(NC(=O)COC)c1 + C (methane) → C#C (acetylene) + COCC(=O)Nc1cccc(C)c1: 0.342
- C#Cc1cccc(NC(=O)CS(C)(=O)=O)c1 + [H][H] (hydrogen) → C=Cc1cccc(NC(=O)CS(C)(=O)=O)c1: -1.795
- C#Cc1cccc(NC(=O)CS(C)(=O)=O)c1 + ClCl (chlorine) → C#Cc1cc(Cl)cc(NC(=O)CS(C)(=O)=O)c1 + Cl (hydrogen chloride): -1.242
- C#Cc1cccc(NC(=O)CS)c1 + O[N+](=O)[O-] (nitric acid) → C#Cc1ccc([N+](=O)[O-])c(NC(=O)CS)c1 + O (water): -1.195
- C#Cc1cccc(NC(=O)CS)c1 + ClCl (chlorine) → C#Cc1cccc(NC(=O)C(S)Cl)c1 + Cl (hydrogen chloride): -1.066
- C#Cc1cccc(NC(=O)CSC)c1 + C (methane) → C#Cc1cccc(NC(C)=O)c1 + CSC (dimethyl sulfide): 0.216
- C#Cc1cccc(NC(=O)CSC)c1 + ClCl (chlorine) → C#Cc1ccc(Cl)c(NC(=O)CSC)c1 + Cl (hydrogen chloride): -1.280
- C#Cc1cccc(NC(=O)Cc2ccccc2)c1 + [H][H] (hydrogen) → C=Cc1cccc(NC(=O)Cc2ccccc2)c1: -1.785
- C#Cc1cccc(NC(=O)Cc2ccccc2)c1 + C (methane) → C#Cc1cccc(NC(C)=O)c1 + Cc1ccccc1 (toluene): 0.168
- C=CCC(=O)Nc1cccc(-c2ccccc2)c1 + O[N+](=O)[O-] (nitric acid) → C=CCC(=O)Nc1cccc(-c2cccc([N+](=O)[O-])c2)c1 + O (water): -1.346
- C=CCC(=O)Nc1cccc(-c2ccccc2)c1 + ClCl (chlorine) → C=CCC(=O)Nc1cccc(-c2cccc(Cl)c2)c1 + Cl (hydrogen chloride): -1.287
- C=CCC(=O)Nc1cccc(C(C)(C)C)c1 + O[N+](=O)[O-] (nitric acid) → C=CCC(=O)Nc1ccc([N+](=O)[O-])c(C(C)(C)C)c1 + O (water): -1.037
- C=CCC(=O)Nc1cccc(C(C)(C)C)c1 + Br (hydrogen bromide) → CC(C)(C)c1cccc(NC(=O)CCCBr)c1: -0.769
- C=CCC(=O)Nc1cccc(C(C)=O)c1 + Br (hydrogen bromide) → CC(=O)c1cccc(NC(=O)CCCBr)c1: -0.771
- C=CCC(=O)Nc1cccc(C(C)=O)c1 + C#N (hydrogen cyanide) → C=CCC(=O)Nc1cccc(C(C)(O)C#N)c1: -0.340
- C=CCC(=O)Nc1cccc(C(C)C)c1 + BrBr (bromine) → CC(C)c1cccc(NC(=O)CC(Br)CBr)c1: -1.263
- C=CCC(=O)Nc1cccc(C(C)C)c1 + ClCl (chlorine) → C=CCC(=O)Nc1cccc(C(C)CCl)c1 + Cl (hydrogen chloride): -1.273
- C=CCC(=O)Nc1cccc(C(F)(F)F)c1 + O[N+](=O)[O-] (nitric acid) → C=CCC(=O)Nc1cccc(C(F)(F)F)c1[N+](=O)[O-] + O (water): -0.957
- C=CCC(=O)Nc1cccc(C(F)(F)F)c1 + ClCl (chlorine) → C=CCC(=O)Nc1cc(Cl)cc(C(F)(F)F)c1 + Cl (hydrogen chloride): -1.232
- C=CCC(=O)Nc1cccc(C(N)=O)c1 + [H][H] (hydrogen) → CCCC(=O)Nc1cccc(C(N)=O)c1: -1.301
- C=CCC(=O)Nc1cccc(C(N)=O)c1 + O (water) → NC(=O)c1cccc(NC(=O)CCCO)c1: -0.431